# Effects of one substituent, calculated (isolated molecules, 298.15 K, ±0.02 eV)

## Bond dissociation enthalpy

| substituent | molecule | product | bond dissociation enthalpy (eV) |
| --- | --- | --- | --- |
| formyl | CCSSCC=O | CC[S] + O=CC[S] | 2.853 |
| propynyl | CC#CCSSCC | CC#CC[S] + CC[S] | 2.913 |
| 4-(trifluoromethyl)phenyl | CCSSCc1ccc(C(F)(F)F)cc1 | CC[S] + FC(F)(F)c1ccc(C[S])cc1 | 2.978 |
| carboxy | CCSSCC(=O)O | CC[S] + O=C(O)C[S] | 2.898 |
| H | CCSSC | CC[S] + C[S] | 2.807 |
| silyl | CCSSC[SiH3] | CC[S] + [SiH3]C[S] | 2.751 |

| substituent | molecule | product | bond dissociation enthalpy (eV) |
| --- | --- | --- | --- |
| tert-butyl | C#CCNC(=O)C(N)C(C)(C)C | C#CCNC(=O)[C](N)C(C)(C)C + [H] | 3.718 |
| phenyl | C#CCNC(=O)C(N)c1ccccc1 | C#CCNC(=O)[C](N)c1ccccc1 + [H] | 3.307 |
| vinyl | C#CCNC(=O)C(N)C=C | C#CCNC(=O)[C](N)C=C + [H] | 3.248 |
| mercapto | C#CCNC(=O)C(N)S | C#CCNC(=O)[C](N)S + [H] | 3.464 |
| acetoxy | C#CCNC(=O)C(N)OC(C)=O | C#CCNC(=O)[C](N)OC(C)=O + [H] | 3.905 |
| carboxy | C#CCNC(=O)C(N)C(=O)O | C#CCNC(=O)[C](N)C(=O)O + [H] | 3.246 |
| aminomethyl | C#CCNC(=O)C(N)CN | C#CCNC(=O)[C](N)CN + [H] | 3.735 |
| chloro | C#CCNC(=O)C(N)Cl | C#CCNC(=O)[C](N)Cl + [H] | 3.665 |
| benzyl | C#CCNC(=O)C(N)Cc1ccccc1 | C#CCNC(=O)[C](N)Cc1ccccc1 + [H] | 3.710 |
| nitro | C#CCNC(=O)C(N)[N+](=O)[O-] | C#CCNC(=O)[C](N)[N+](=O)[O-] + [H] | 3.296 |
| hydroxymethyl | C#CCNC(=O)C(N)CO | C#CCNC(=O)[C](N)CO + [H] | 3.671 |
| methyl | C#CCNC(=O)C(C)N | C#CCNC(=O)[C](C)N + [H] | 3.591 |

## Hydrolysis of the C(=O)-N bond with O

| substituent | molecule | product | reaction enthalpy (eV) |
| --- | --- | --- | --- |
| allyl | C=CCCC(=O)NCOc1ccccc1 | C=CCCC(=O)O + NCOc1ccccc1 | 0.205 |
| cyanomethyl | N#CCCC(=O)NCOc1ccccc1 | N#CCCC(=O)O + NCOc1ccccc1 | 0.172 |
| vinyl | C=CCC(=O)NCOc1ccccc1 | C=CCC(=O)O + NCOc1ccccc1 | 0.203 |
| H | CC(=O)NCOc1ccccc1 | CC(=O)O + NCOc1ccccc1 | 0.140 |
| cyclopropyl | O=C(CC1CC1)NCOc1ccccc1 | NCOc1ccccc1 + O=C(O)CC1CC1 | 0.204 |
| isopropyl | CC(C)CC(=O)NCOc1ccccc1 | CC(C)CC(=O)O + NCOc1ccccc1 | 0.188 |
| trifluoromethoxy | O=C(COC(F)(F)F)NCOc1ccccc1 | NCOc1ccccc1 + O=C(O)COC(F)(F)F | 0.321 |